Computed conformers of C[C@]1(Cl)CC[C@H](Oc2ccccc2)C[C@@]1(O)C#N (isolated molecules, atoms numbered as in the SMILES, hydrogens last, ±0.1 kcal/mol):

conformer: shape | relative energy (kcal/mol)
- 1: C5-C6-O7-C8 162°; C6-O7-C8-C9 -7°; C14-C15-O16-H34 -179°; C1 on C2 axial; Cl3 on C2 equatorial; O7 on C6 equatorial; O16 on C15 equatorial; C17 on C15 axial | 0.00
- 2: C5-C6-O7-C8 78°; C6-O7-C8-C9 -175°; C14-C15-O16-H34 -179°; C1 on C2 axial; Cl3 on C2 equatorial; O7 on C6 equatorial; O16 on C15 equatorial; C17 on C15 axial | 0.49
- 3: C5-C6-O7-C8 -63°; C6-O7-C8-C9 92°; C14-C15-O16-H34 -179°; C1 on C2 axial; Cl3 on C2 equatorial; O7 on C6 equatorial; O16 on C15 equatorial; C17 on C15 axial | 3.54
- 4: C5-C6-O7-C8 -59°; C6-O7-C8-C9 -90°; C14-C15-O16-H34 -179°; C1 on C2 axial; Cl3 on C2 equatorial; O7 on C6 equatorial; O16 on C15 equatorial; C17 on C15 axial | 3.56